# Proton affinities, computed (gas phase, 298.15 K, from a machine-learned potential, ±0.02 eV)

## NC(=O)CNS(=O)(=O)CC(F)(F)F

ion formed	atom	proton affinity (eV)
NC(=[OH+])CNS(=O)(=O)CC(F)(F)F	O	9.058

## NC(=O)CNS(=O)(=O)CC(N)=O

ion formed	atom	proton affinity (eV)
NC(=O)CNS(=O)(=O)CC(N)=[OH+]	O	9.609
NC(=O)CS(=O)(=O)NCC(N)=[OH+]	O	9.507

## NC(=O)CNS(=O)(=O)CC1CC1

ion formed	atom	proton affinity (eV)
NC(=[OH+])CNS(=O)(=O)CC1CC1	O	9.312

## NC(=O)CNS(=O)(=O)CC=O

ion formed	atom	proton affinity (eV)
NC(=[OH+])CNS(=O)(=O)CC=O	O	9.252

## NC(=O)CNS(=O)(=O)CCO

ion formed	atom	proton affinity (eV)
NC(=[OH+])CNS(=O)(=O)CCO	O	9.316

## NC(=O)CNS(=O)(=O)CCc1ccccc1

ion formed	atom	proton affinity (eV)
NC(=[OH+])CNS(=O)(=O)CCc1ccccc1	O	9.286